Bonds broken and formed, computed (isolated molecules, 298.15 K, bond dissociation enthalpies in kJ/mol, from a machine-learned potential, ±2 kJ/mol)

CC(C)c1nc[nH]n1 + BrBr → Brc1nc[nH]n1 + CC(C)Br: ΔH 0.9 kJ/mol
  broken: C-C in CC(C)c1nc[nH]n1 461.1, Br-Br in BrBr 192.5
  formed: C-Br in Brc1nc[nH]n1 354.9, C-Br in CC(C)Br 297.8

C=CS(C)(=O)=O + O → CS(=O)(=O)C=CO + [H][H]: ΔH 39.4 kJ/mol
  broken: C-H in C=CS(C)(=O)=O 464.6, O-H in O 496.4
  formed: C-O in CS(=O)(=O)C=CO 486.2, H-H in [H][H] 435.4

Nc1cscc1[N+](=O)[O-] + ClCl → Cl + Nc1csc(Cl)c1[N+](=O)[O-]: ΔH -86.5 kJ/mol
  broken: H-C in Nc1cscc1[N+](=O)[O-] 503.7, Cl-Cl in ClCl 242.0
  formed: H-Cl in Cl 431.1, C-Cl in Nc1csc(Cl)c1[N+](=O)[O-] 401.1

COOC(=O)CC(=O)O + O → O=C(O)O + COOC(C)=O: ΔH -19.6 kJ/mol
  broken: C-C in COOC(=O)CC(=O)O 362.6, O-H in O 496.4
  formed: C-O in O=C(O)O 465.2, C-H in COOC(C)=O 413.4